## Electron affinities of radicals (calculated, isolated molecules, 298.15 K, ±0.6 kcal/mol)

| radical | anion | electron affinity (kcal/mol) |
| --- | --- | --- |
| CC[N]C(=O)c1cccc(C(C)C)c1 | CC[N-]C(=O)c1cccc(C(C)C)c1 | 66.4 |